Geometry, computed (isolated molecules, Å, at the energy minimum)

CO[C@H]1CN[C@](F)([C@H]([C@H](C)C(F)(F)F)[C@@H](C)N(C)C)C1, C13H24F4N2O

44
C13H24F4N2O
C 1.702 -4.804 0.832
O 1.543 -3.692 -0.018
C 0.323 -3.022 0.215
C 0.274 -2.291 1.568
N -0.329 -1.011 1.219
C 0.225 -0.612 -0.025
F 1.613 -0.308 0.125
C -0.430 0.663 -0.586
C -0.200 0.949 -2.093
C -0.923 0.002 -3.056
C 1.237 1.113 -2.556
F 1.910 -0.035 -2.641
F 1.250 1.654 -3.791
F 1.949 1.938 -1.779
C -0.097 1.906 0.291
C -0.615 3.219 -0.308
N -0.557 1.716 1.678
C -1.991 1.859 1.862
C 0.164 2.562 2.612
C 0.154 -1.909 -0.827
H 1.765 -4.506 1.883
H 2.627 -5.297 0.550
H 0.869 -5.507 0.719
H -0.495 -3.747 0.142
H 1.299 -2.191 1.939
H -0.329 -2.803 2.315
H -0.270 -0.267 1.904
H -1.507 0.488 -0.514
H -0.630 1.933 -2.271
H -1.941 -0.168 -2.709
H -0.974 0.451 -4.046
H -0.426 -0.957 -3.150
H 0.987 1.966 0.360
H -0.576 4.007 0.443
H -1.650 3.133 -0.645
H -0.005 3.549 -1.145
H -2.345 2.889 1.723
H -2.528 1.210 1.173
H -2.249 1.550 2.874
H -0.123 2.295 3.629
H -0.041 3.634 2.480
H 1.234 2.399 2.501
H 0.931 -1.973 -1.582
H -0.823 -1.988 -1.296

Rotational constants (GHz): 0.394, 0.290, 0.200

CO[C@H]1CN[C@](F)([C@@H]([C@H](C)N(C)C)[C@@H](C)C(F)(F)F)C1, C13H24F4N2O

44
C13H24F4N2O
C -2.864 0.638 4.030
O -2.343 -0.510 3.401
C -1.102 -0.261 2.783
C -0.484 -1.582 2.344
N 0.300 -1.165 1.194
C -0.499 -0.294 0.418
F -1.535 -1.033 -0.246
C 0.330 0.425 -0.652
C 1.053 -0.512 -1.659
C 0.076 -1.313 -2.520
N 2.035 -1.405 -1.024
C 2.673 -2.264 -2.014
C 3.074 -0.648 -0.333
C -0.390 1.530 -1.484
C -1.903 1.698 -1.352
C 0.287 2.861 -1.242
F -0.205 3.820 -2.036
F 1.606 2.801 -1.480
F 0.143 3.291 0.022
C -1.203 0.561 1.479
H -3.804 0.354 4.493
H -2.179 1.009 4.799
H -3.050 1.443 3.312
H -0.441 0.245 3.495
H -1.289 -2.280 2.096
H 0.151 -2.024 3.107
H 0.776 -1.872 0.648
H 1.104 0.924 -0.072
H 1.605 0.176 -2.325
H 0.544 -1.624 -3.452
H -0.799 -0.718 -2.773
H -0.274 -2.193 -1.986
H 1.957 -2.955 -2.449
H 3.142 -1.686 -2.826
H 3.448 -2.848 -1.522
H 2.666 -0.140 0.535
H 3.838 -1.339 0.018
H 3.553 0.090 -0.993
H -0.183 1.330 -2.536
H -2.180 2.126 -0.393
H -2.261 2.368 -2.132
H -2.401 0.740 -1.457
H -2.248 0.700 1.214
H -0.726 1.535 1.569

Rotational constants (GHz): 0.374, 0.279, 0.198

CO[C@H]1CN[C@@](F)([C@H]([C@H](C)C(F)(F)F)[C@@H](C)N(C)C)C1, C13H24F4N2O

44
C13H24F4N2O
C -2.832 1.272 2.657
O -1.587 0.985 2.060
C -1.004 -0.216 2.551
C -1.648 -1.458 1.935
N -1.034 -1.591 0.619
C 0.330 -1.169 0.744
F 1.088 -2.325 1.029
C 0.855 -0.615 -0.596
C 2.396 -0.581 -0.761
C 3.050 -1.953 -0.944
C 3.175 0.207 0.271
F 3.286 -0.411 1.449
F 2.637 1.417 0.515
F 4.425 0.434 -0.163
C 0.138 0.710 -0.995
C 0.868 1.535 -2.057
N -1.253 0.413 -1.398
C -1.389 -0.116 -2.746
C -2.130 1.559 -1.219
C 0.418 -0.285 2.013
H -3.585 0.514 2.426
H -2.734 1.348 3.744
H -3.165 2.228 2.262
H -1.042 -0.212 3.646
H -2.731 -1.389 1.846
H -1.414 -2.332 2.545
H -1.485 -0.983 -0.064
H 0.545 -1.366 -1.327
H 2.580 -0.031 -1.683
H 4.064 -1.832 -1.318
H 2.483 -2.529 -1.673
H 3.077 -2.517 -0.019
H 0.046 1.328 -0.100
H 1.783 1.975 -1.670
H 0.228 2.354 -2.383
H 1.116 0.940 -2.937
H -0.726 -0.966 -2.895
H -2.412 -0.464 -2.883
H -1.179 0.629 -3.524
H -3.159 1.250 -1.403
H -1.903 2.385 -1.907
H -2.050 1.915 -0.195
H 0.794 0.715 1.822
H 1.081 -0.769 2.725

Rotational constants (GHz): 0.450, 0.282, 0.237

CC(=O)c1cc2ccc(O)cc2o1, C10H8O3

21
C10H8O3
C 1.607 -3.334 -0.815
C 0.215 -3.035 -0.333
O -0.618 -3.897 -0.138
C -0.126 -1.624 -0.095
C -1.283 -1.056 0.331
C -1.040 0.356 0.373
C -1.782 1.492 0.711
C -1.175 2.730 0.617
C 0.160 2.853 0.192
O 0.764 4.071 0.096
C 0.921 1.746 -0.150
C 0.285 0.521 -0.045
O 0.851 -0.679 -0.332
H 2.337 -2.972 -0.092
H 1.712 -4.405 -0.953
H 1.800 -2.809 -1.750
H -2.181 -1.596 0.575
H -2.808 1.411 1.039
H -1.728 3.625 0.872
H 0.145 4.750 0.371
H 1.945 1.850 -0.475

Rotational constants (GHz): 2.443, 0.437, 0.372